Computed reaction enthalpies from bond strengths (gas phase, 298.15 K, bond dissociation enthalpies in kcal/mol, machine-learned potential, ±0.6 kcal/mol):

CCCC(=O)Nc1cccc(C)c1 + chloromethane (CCl) → CNc1cccc(C)c1 + CCCC(=O)Cl: ΔH 10.5 kcal/mol
  broken: N-C in CCCC(=O)Nc1cccc(C)c1 83.2, C-Cl in chloromethane (CCl) 83.6
  formed: N-C in CNc1cccc(C)c1 71.6, C-Cl in CCCC(=O)Cl 84.7

COC(C)(Cc1ccccc1)OC + chlorine (ClCl) → COC(C)(Cc1ccccc1)OCCl + hydrogen chloride (Cl): ΔH -31.4 kcal/mol
  broken: C-H in COC(C)(Cc1ccccc1)OC 95.9, Cl-Cl in chlorine (ClCl) 57.8
  formed: C-Cl in COC(C)(Cc1ccccc1)OCCl 82.1, H-Cl in hydrogen chloride (Cl) 103.0